Computed proton affinities (gas phase, 298.15 K, machine-learned potential, ±2 kJ/mol)

**COCC1NC1C(C)=O**

ion formed	atom	proton affinity (kJ/mol)
COCC1[NH2+]C1C(C)=O	N	946.6
C[OH+]CC1NC1C(C)=O	O	900.9
COCC1NC1C(C)=[OH+]	O	895.6

**COCC1NC1CCl**

ion formed	atom	proton affinity (kJ/mol)
COCC1[NH2+]C1CCl	N	944.9